## Acidities, computed (gas phase, 298.15 K, machine-learned potential, ±0.5 kcal/mol)

### NC(=O)CC(=O)CCO

ion formed: atom, deprotonation enthalpy (kcal/mol)
NC(=O)[CH-]C(=O)CCO: C, 332.3
NC(=O)CC(=O)[CH-]CO: C, 343.5
[NH-]C(=O)CC(=O)CCO: N, 345.7

### CN=C(CC#N)C(N)=O

CN=C([CH-]C#N)C(N)=O: C, 338.6
CN=C(CC#N)C([NH-])=O: N, 346.3

### [C-]#[N+]CCC#N

[C-]#[N+]C[CH-]C#N: C, 357.1